Vibrations of C/N=C/C[SiH3], C3H9NSi, computed (gas phase, harmonic)

Vibrational wavenumbers, cm⁻¹: 100, 126, 193, 223, 260, 361, 503, 545, 648, 766, 794, 932, 944, 959, 964, 979, 1072, 1142, 1152, 1172, 1274, 1382, 1439, 1444, 1489, 1508, 1723, 2230, 2270, 2275, 2996, 2998, 3030, 3068, 3096, 3119
Zero-point energy: 70.3 kcal/mol
Entropy at 298.15 K (vibrations below 60 cm^-1 counted as 60): 344.5 J/(mol K)
Rotational constants (GHz): 9.114, 2.011, 1.715